Geometry of COC(=O)c1c[nH]c(S(=O)(=O)N[C@@H]2C[C@H]2F)c1C, C10H13FN2O4S, computed (gas phase, Å, at the energy minimum)

Rotational constants (GHz): 0.648, 0.220, 0.195

31
COC(=O)c1c[nH]c(S(=O)(=O)N[C@@H]2C[C@H]2F)c1C
C 2.0807 -4.7542 0.6977
O 1.0697 -3.7674 0.4703
C 1.3490 -2.5599 0.9978
O 2.3635 -2.3228 1.6093
C 0.2830 -1.5928 0.7352
C -0.8575 -1.8236 -0.0155
N -1.5810 -0.6866 -0.0288
C -0.9357 0.2738 0.7162
S -1.6243 1.8643 0.7974
O -2.9104 1.7334 0.1894
O -1.4510 2.4107 2.0998
N -0.7147 2.8121 -0.1902
C -0.4576 2.3331 -1.5175
C -0.3668 3.3540 -2.6340
C -1.5518 2.4680 -2.5169
F -1.6728 1.4541 -3.4224
C 0.2423 -0.2484 1.2078
C 1.2558 0.4492 2.0526
H 1.7034 -5.6657 0.2490
H 2.2444 -4.8889 1.7635
H 3.0149 -4.4539 0.2302
H -1.1808 -2.7141 -0.5228
H -2.4703 -0.5291 -0.4723
H 0.0925 3.1681 0.3047
H 0.1683 1.4533 -1.6198
H -0.4918 4.3934 -2.3749
H 0.3375 3.1316 -3.4203
H -2.5045 2.8585 -2.1970
H 1.5024 -0.1539 2.9231
H 0.8792 1.4126 2.3881
H 2.1845 0.5909 1.5004